Calculated geometry (isolated molecules, Å, at the energy minimum)

C=C(C)/C=C/OC(F)(F)F, C6H7F3O:

17
C=C(C)/C=C/OC(F)(F)F
C 0.1036 1.0188 -1.8316
C -0.8484 -0.0395 -1.3583
F 1.2510 1.0168 3.0929
H -2.5210 -1.2579 -1.7886
F 1.2869 -0.9296 4.0166
H -0.1411 1.3274 -2.8446
H 0.0635 1.8975 -1.1865
H 1.1313 0.6528 -1.8240
H -1.9845 -0.1125 -3.1381
O 0.3546 -0.7515 2.0827
C -0.6818 -0.5779 -0.0134
C 0.2766 -0.1802 0.8208
C -1.8393 -0.4949 -2.1380
C 1.3492 -0.2948 2.8649
H -1.3742 -1.3399 0.3215
H 1.0212 0.5683 0.5979
F 2.5525 -0.5028 2.3259

Rotational constants (GHz): 3.430, 0.559, 0.526

C=C(C)/C=C/c1ccc(N)cc1, C11H13N:

25
C=C(C)/C=C/c1ccc(N)cc1
C -1.5629 -0.5616 1.1081
H 0.1437 -1.7474 5.0160
C -0.3326 -0.1590 0.5813
H -1.4813 -2.0123 4.7898
C 0.7748 -0.1941 1.4382
H 1.7446 0.1239 1.0813
C -0.2596 0.2717 -0.8138
C 0.8586 0.5430 -1.5104
H -0.9792 0.2155 -3.6588
C 0.8858 0.9677 -2.9042
H 2.1114 1.5037 -4.5452
H 1.5274 -0.6283 3.3934
C -1.6908 -0.9921 2.4206
C -0.5785 -1.0305 3.2604
H -2.4386 -0.5411 0.4717
C -0.4129 1.1475 -3.6339
H 2.9966 1.0582 -2.9832
H -0.2355 1.4684 -4.6574
H 1.8274 0.4394 -1.0344
C 2.0625 1.1889 -3.5125
H -1.0371 1.8937 -3.1411
H -1.2175 0.3615 -1.3145
H -2.6586 -1.2952 2.7992
N -0.7046 -1.4018 4.5998
C 0.6570 -0.6199 2.7496

Rotational constants (GHz): 3.320, 0.366, 0.330

C=CBr, C2H3Br:

6
C=CBr
H -0.7956 1.2181 0.5278
C 0.0564 0.7538 0.0554
Br -1.2291 -1.7396 0.4151
H 0.9654 -1.0575 -0.5939
H 0.8703 1.3818 -0.2772
C 0.1326 -0.5567 -0.1272

Rotational constants (GHz): 54.739, 4.180, 3.884

propene (C=CC), C3H6:

9
C=CC
C 0.1016 0.6620 -0.9154
H 0.5878 0.2687 -1.8087
H 0.7955 1.3345 -0.4143
H -1.0143 -1.1745 -0.4181
H -0.7581 1.2429 -1.2506
H -0.2514 -1.4125 1.8635
C 0.0870 -0.5895 1.2514
H 0.7759 0.1146 1.6994
C -0.3240 -0.4463 -0.0072

Rotational constants (GHz): 46.729, 9.385, 8.208

acrylonitrile (C=CC#N), C3H3N:

7
C=CC#N
H 0.8454 -1.0734 0.9334
H 1.0438 0.6511 1.5813
C -0.7406 -0.4116 -1.1118
C 0.6208 -0.0207 0.8509
N -1.2192 -1.0929 -1.9166
C -0.1602 0.4479 -0.1249
H -0.3900 1.4996 -0.2124

Rotational constants (GHz): 49.962, 4.988, 4.536

acrylic acid (C=CC(=O)O), C3H4O2:

9
C=CC(=O)O
O 0.7640 -0.2225 1.8431
H -1.0341 -0.4288 -1.6649
H 0.6227 -0.9613 2.4481
H 0.7971 1.4133 -0.0266
C 0.1851 0.5613 -0.2821
O -0.6030 -1.5108 0.6183
C -0.4329 0.4449 -1.4562
C 0.0501 -0.5057 0.7333
H -0.3490 1.2097 -2.2131

Rotational constants (GHz): 11.170, 4.285, 3.097